Relaxed molecules: calculated positions (Å); atoms in no particular order

atom x y z
H1 -2.098 0.246 -0.093
C2 -0.579 -1.296 0.244
Cl3 1.419 -0.856 2.038
C4 0.922 -1.086 0.323
C5 -0.061 1.089 -0.033
H6 -0.945 -2.025 0.961
N7 -0.862 2.589 -2.023
H8 1.510 -1.920 -0.046
C9 -1.168 0.105 0.451
H10 -1.365 0.283 1.505
C11 -0.506 1.940 -1.134
H12 2.095 0.672 -0.254
H13 1.074 -0.027 -1.515
H14 -0.808 -1.658 -0.762
C15 1.136 0.203 -0.450
H16 0.235 1.740 0.788

Bonds of each atom but hydrogen, with their lengths:
C2: C4 1.518, H6 1.086, C9 1.534, H14 1.093
Cl3: C4 1.800
C4: C2 1.518, Cl3 1.800, H8 1.085, C15 1.518
C5: C9 1.558, C11 1.461, C15 1.547, H16 1.089
N7: C11 1.157
C9: H1 1.087, C2 1.534, C5 1.558, H10 1.087
C11: C5 1.461, N7 1.157
C15: C4 1.518, C5 1.547, H12 1.085, H13 1.091

Triple bond: N7#C11

C4 [C@H]: H8, Cl3, C15 anticlockwise seen from C2

SMILES: N#C[C@H]1CC[C@H](Cl)C1

Atoms in the order of the SMILES: N7, C11, C5, C9, C2, C4, Cl3, C15

atom x y z
H1 2.590 0.050 -0.647
O2 0.683 -0.811 1.905
H3 -2.732 1.409 1.664
O4 2.878 -0.369 1.771
H5 2.799 -0.614 2.701
C6 1.631 -0.119 -0.180
O7 -1.472 -1.292 -0.505
H8 -3.305 0.295 0.389
C9 1.637 -0.469 1.251
C10 0.502 -0.025 -0.890
C11 -2.520 0.501 1.112
H12 1.481 0.389 -2.748
H13 -2.414 -0.345 1.785
O14 -1.274 0.740 0.444
H15 -0.084 1.197 -2.539
C16 0.475 0.279 -2.353
H17 -0.035 -0.527 -2.881
C18 -0.842 -0.292 -0.281

Bonds of each atom but hydrogen, with their lengths:
O2: C9 1.206
O4: H5 0.965, C9 1.349
C6: H1 1.080, C9 1.473, C10 1.337
O7: C18 1.203
C9: O2 1.206, O4 1.349, C6 1.473
C10: C6 1.337, C16 1.494, C18 1.500
C11: H3 1.084, H8 1.087, H13 1.086, O14 1.434
O14: C11 1.434, C18 1.333
C16: C10 1.494, H12 1.086, H15 1.091, H17 1.090
C18: O7 1.203, C10 1.500, O14 1.333

Double bonds: O2=C9, C6=C10, O7=C18

C10=C6 Z: C18 and C9 on the same side

SMILES: COC(=O)/C(C)=C\C(=O)O

Atoms in the order of the SMILES: C11, O14, C18, O7, C10, C16, C6, C9, O2, O4

atom x y z
H1 -0.647 -4.112 1.569
O2 0.233 0.206 0.809
C3 -1.113 2.042 -0.851
H4 -0.039 -4.785 -0.740
C5 -1.863 2.502 -1.847
C6 -0.318 -3.371 0.856
H7 1.193 3.341 2.743
H8 -1.550 2.500 -2.877
C9 0.972 2.434 2.200
H10 0.604 1.584 2.753
Cl11 -3.437 3.135 -1.545
C12 1.149 2.376 0.884
H13 -0.495 -1.728 2.243
C14 0.187 -1.082 0.327
H15 1.802 0.769 -0.381
H16 1.519 3.231 0.330
C17 0.440 -2.783 -1.344
O18 0.120 1.522 -1.116
C19 0.025 -3.749 -0.439
C20 -0.237 -2.041 1.242
H21 0.804 -0.697 -1.702
H22 -1.443 2.039 0.179
H23 0.696 -3.063 -2.356
C24 0.521 -1.442 -0.975
C25 0.877 1.171 0.036

Bonds of each atom but hydrogen, with their lengths:
O2: C14 1.376, C25 1.394
C3: C5 1.329, O18 1.364, H22 1.082
C5: C3 1.329, H8 1.077, Cl11 1.723
C6: H1 1.080, C19 1.392, C20 1.387
C9: H7 1.080, H10 1.079, C12 1.329
Cl11: C5 1.723
C12: C9 1.329, H16 1.084, C25 1.498
C14: O2 1.376, C20 1.392, C24 1.392
C17: C19 1.387, H23 1.081, C24 1.393
O18: C3 1.364, C25 1.422
C19: H4 1.081, C6 1.392, C17 1.387
C20: C6 1.387, H13 1.080, C14 1.392
C24: C14 1.392, C17 1.393, H21 1.079
C25: O2 1.394, C12 1.498, H15 1.091, O18 1.422

Double bonds: C3=C5, C9=C12
Aromatic bonds: C6:C19, C6:C20, C14:C20, C14:C24, C17:C19, C17:C24

C25 [C@H]: H15, O18, O2 anticlockwise seen from C12
C3=C5 E: O18 and Cl11 on opposite sides

SMILES: C=C[C@H](O/C=C/Cl)Oc1ccccc1

Atoms in the order of the SMILES: C9, C12, C25, O18, C3, C5, Cl11, O2, C14, C20, C6, C19, C17, C24

atom x y z
H1 -3.647 -1.538 1.257
C2 0.863 0.075 -1.171
C3 -0.162 -1.373 1.314
H4 2.513 -0.747 0.837
H5 -1.760 -0.812 -0.092
C6 0.439 0.651 -2.301
C7 1.971 0.135 1.150
C8 0.983 0.703 0.156
H9 0.080 0.631 2.154
C10 -2.634 -1.650 1.613
H11 0.385 -2.005 0.612
C12 -1.592 -1.260 0.881
F13 0.685 2.680 -3.471
H14 0.413 0.061 -3.209
H15 2.537 0.828 1.753
H16 -1.079 2.096 -2.730
C17 -0.026 2.057 -2.447
H18 0.860 1.776 0.186
H19 -0.111 -1.867 2.287
H20 -2.496 -2.097 2.590
H21 0.119 2.644 -1.544
C22 0.506 -0.021 1.402
H23 1.153 -0.968 -1.227

Bonds of each atom but hydrogen, with their lengths:
C2: C6 1.337, C8 1.473, H23 1.084
C3: H11 1.092, C12 1.498, H19 1.092, C22 1.511
C6: C2 1.337, H14 1.083, C17 1.488
C7: H4 1.082, C8 1.512, H15 1.079, C22 1.495
C8: C2 1.473, C7 1.512, H18 1.080, C22 1.518
C10: H1 1.080, C12 1.332, H20 1.083
C12: C3 1.498, H5 1.084, C10 1.332
F13: C17 1.394
C17: C6 1.488, F13 1.394, H16 1.091, H21 1.087
C22: C3 1.511, C7 1.495, C8 1.518, H9 1.083

Double bonds: C2=C6, C10=C12

C2=C6 Z: C8 and C17 on the same side

SMILES: C=CC[C@H]1C[C@H]1/C=C\CF

Atoms in the order of the SMILES: C10, C12, C3, C22, C7, C8, C2, C6, C17, F13